Enthalpies of isomers, computed (gas phase, 298.15 K, ±0.3 kcal/mol)

**C11H18ClNO2S**

{"isomer": "COC(=O)[C@]1(Cl)CSCC[C@@H]2CCCN[C@H]21", "enthalpy_above_the_lowest_of_these_kcal_per_mol": 0.0}
{"isomer": "COC(=O)[C@]1(Cl)CSCC[C@H]2CCCN[C@@H]21", "enthalpy_above_the_lowest_of_these_kcal_per_mol": 0.1}
{"isomer": "COC(=O)[C@]1(Cl)CSCC[C@@H]2CCCN[C@@H]21", "enthalpy_above_the_lowest_of_these_kcal_per_mol": 1.1}
{"isomer": "COC(=O)[C@]1(Cl)CSCC[C@H]2CCCN[C@H]21", "enthalpy_above_the_lowest_of_these_kcal_per_mol": 3.7}

**C15H19F3N2OS**

{"isomer": "FC(F)(F)[C@H]1CCS[C@@H]2OCC[C@@]21CCCc1cncnc1", "enthalpy_above_the_lowest_of_these_kcal_per_mol": 0.0}
{"isomer": "FC(F)(F)[C@H]1CCS[C@H]2OCC[C@]21CCCc1cncnc1", "enthalpy_above_the_lowest_of_these_kcal_per_mol": 1.0}
{"isomer": "FC(F)(F)[C@H]1CCS[C@H]2OCC[C@@]21CCCc1cncnc1", "enthalpy_above_the_lowest_of_these_kcal_per_mol": 1.7}
{"isomer": "FC(F)(F)[C@H]1CCS[C@@H]2OCC[C@]21CCCc1cncnc1", "enthalpy_above_the_lowest_of_these_kcal_per_mol": 4.5}

**C6H10ClNOS**

{"isomer": "CS[C@H]1CCN(Cl)C(=O)C1", "enthalpy_above_the_lowest_of_these_kcal_per_mol": 0.0}
{"isomer": "C=C[C@H](N/C=C\\Cl)[S@](C)=O", "enthalpy_above_the_lowest_of_these_kcal_per_mol": 29.6}

**C5H8FNO**

{"isomer": "O=C1CC[C@H](CF)N1", "enthalpy_above_the_lowest_of_these_kcal_per_mol": 0.0}
{"isomer": "NC(=O)C/C=C/CF", "enthalpy_above_the_lowest_of_these_kcal_per_mol": 13.5}
{"isomer": "N/C=C\\C(=O)CCF", "enthalpy_above_the_lowest_of_these_kcal_per_mol": 15.8}
{"isomer": "C[C@H]1NC(=O)[C@@H]1CF", "enthalpy_above_the_lowest_of_these_kcal_per_mol": 17.3}
{"isomer": "C=CCNC(=O)CF", "enthalpy_above_the_lowest_of_these_kcal_per_mol": 19.8}
{"isomer": "NC/C=C/[C@H](F)C=O", "enthalpy_above_the_lowest_of_these_kcal_per_mol": 38.5}

**C7H10N2**

{"isomer": "CC(C)[C@H](C#N)CC#N", "enthalpy_above_the_lowest_of_these_kcal_per_mol": 0.0}
{"isomer": "c1cc2c([nH]1)CNCC2", "enthalpy_above_the_lowest_of_these_kcal_per_mol": 2.5}
{"isomer": "c1ncc(C2CCC2)[nH]1", "enthalpy_above_the_lowest_of_these_kcal_per_mol": 11.4}
{"isomer": "C=C(C)CC(=N)CC#N", "enthalpy_above_the_lowest_of_these_kcal_per_mol": 15.9}
{"isomer": "N#C/C=N\\CC1CCC1", "enthalpy_above_the_lowest_of_these_kcal_per_mol": 34.9}

**C10H12N2Si**

{"isomer": "C/N=C(\\[SiH3])Cc1ccc(C#N)cc1", "enthalpy_above_the_lowest_of_these_kcal_per_mol": 0.0}
{"isomer": "C/N=C(/[SiH3])Cc1ccc(C#N)cc1", "enthalpy_above_the_lowest_of_these_kcal_per_mol": 2.5}